**Computed isomers (isolated molecules, 298.15 K, machine-learned potential, ±0.013 eV)**

**C6H8O2**

isomer: enthalpy above the lowest of these (eV)
C=C(C)[C@H]1O[C@@H]1C=O: 0.000
COC[C@H]1C=C1C=O: 1.502

**C11H22N6O6**

NN[C@H]1CC[C@](OCC=O)(C(=O)O[C@H](NN)C(N)=O)[C@@H](NO)C1: 0.000
NN[C@H]1CC[C@@](OCC=O)(C(=O)O[C@H](NN)C(N)=O)[C@@H](NO)C1: 0.027
NN[C@H]1CC[C@](OCC=O)(C(=O)O[C@@H](NN)C(N)=O)[C@H](NO)C1: 0.167
NN[C@H]1CC[C@](OCC=O)(C(=O)O[C@H](NN)C(N)=O)[C@H](NO)C1: 0.301

**C12H16N2O4S**

OC[C@]1([C@](O)(/C=N/O)c2ccc(O)cn2)CCSC1: 0.000
OC[C@]1([C@@](O)(/C=N/O)c2ccc(O)cn2)CCSC1: 0.073
OC[C@]1([C@@](O)(/C=N\O)c2ccc(O)cn2)CCSC1: 0.183
OC[C@]1([C@](O)(/C=N\O)c2ccc(O)cn2)CCSC1: 0.209

**C18H36N2O2SSi**

CSCC(=O)[C@H]1CC[C@](NN)(O[C@H]2CCC[C@@H]([Si](C)(C)C)CC2)C1: 0.000
CSCC(=O)[C@H]1CC[C@](NN)(O[C@@H]2CCC[C@@H]([Si](C)(C)C)CC2)C1: 0.007
CSCC(=O)[C@H]1CC[C@@](NN)(O[C@H]2CCC[C@H]([Si](C)(C)C)CC2)C1: 0.046
CSCC(=O)[C@H]1CC[C@](NN)(O[C@H]2CCC[C@H]([Si](C)(C)C)CC2)C1: 0.116

**C11H14O3**

C=C/C=C(\C(=O)OC)C(=O)C1CCC1: 0.000
C=C/C=C(/C(=O)OC)C(=O)C1CCC1: 0.001

**C8H13ClO**

COC/C=C/[C@H]1C[C@H]1CCl: 0.000
COC/C=C/[C@H]1C[C@@H]1CCl: 0.028
COC/C=C\[C@H]1C[C@@H]1CCl: 0.042
COC/C=C\[C@H]1C[C@H]1CCl: 0.083